**Reaction enthalpies from bond strengths (computed, gas phase, 298.15 K, bond dissociation enthalpies in kJ/mol, ±3 kJ/mol)**

CC(C)(CCC(=O)C1NCCCO1)c1ccccn1 + chlorine (ClCl) → hydrogen chloride (Cl) + CC(C)(CCC(=O)C1NCCCO1)c1cc(Cl)ccn1
Broken: H-C in CC(C)(CCC(=O)C1NCCCO1)c1ccccn1 464.1, Cl-Cl in chlorine (ClCl) 242.0
Formed: H-Cl in hydrogen chloride (Cl) 431.1, C-Cl in CC(C)(CCC(=O)C1NCCCO1)c1cc(Cl)ccn1 406.7
ΔH = 706.1 - 837.8 = -131.7 kJ/mol